Conformers of COCN(CC(F)(F)F)c1cccc(Cc2nnco2)c1, computed (isolated molecules, atoms numbered as in the SMILES, hydrogens last, from a machine-learned potential, ±0.4 kJ/mol)

{"conformer": "1", "shape": "C1-O2-C3-N4 63°; O2-C3-N4-C5 -108°; C3-N4-C5-C6 -88°; N4-C5-C6-F7 -61°; C3-N4-C10-C11 -9°", "delta_e_kj_per_mol": 0.0}
{"conformer": "2", "shape": "C1-O2-C3-N4 -62°; O2-C3-N4-C5 107°; C3-N4-C5-C6 89°; N4-C5-C6-F7 -59°; C3-N4-C10-C11 7°", "delta_e_kj_per_mol": 0.3}
{"conformer": "3", "shape": "C1-O2-C3-N4 -178°; O2-C3-N4-C5 74°; C3-N4-C5-C6 96°; N4-C5-C6-F7 -59°; C3-N4-C10-C11 -170°", "delta_e_kj_per_mol": 1.4}
{"conformer": "4", "shape": "C1-O2-C3-N4 -62°; O2-C3-N4-C5 106°; C3-N4-C5-C6 90°; N4-C5-C6-F7 61°; C3-N4-C10-C11 8°", "delta_e_kj_per_mol": 3.1}